## Computed geometry (isolated molecules, Å, at the energy minimum)

### c1ccc(/N=N/[C@@H]2CSCC[C@H]3CCC[C@@H]32)nc1, C14H19N3S

37
c1ccc(/N=N/[C@@H]2CSCC[C@H]3CCC[C@@H]32)nc1
C 1.253 4.562 2.829
C 1.443 4.047 1.552
C 0.826 2.853 1.215
C 0.032 2.236 2.181
N -0.690 1.024 1.914
N -0.143 0.314 1.051
C -0.893 -0.915 0.770
C -0.102 -2.042 1.446
S -0.412 -3.703 0.814
C 0.775 -3.735 -0.554
C 0.448 -2.886 -1.776
C 0.281 -1.393 -1.500
C 0.187 -0.565 -2.804
C -1.275 -0.124 -2.907
C -1.650 0.122 -1.451
C -1.032 -1.083 -0.736
N -0.180 2.722 3.398
C 0.440 3.862 3.712
H 1.713 5.491 3.134
H 2.060 4.567 0.833
H 0.940 2.399 0.243
H -1.884 -0.835 1.225
H -0.335 -2.058 2.510
H 0.967 -1.844 1.351
H 1.747 -3.450 -0.146
H 0.838 -4.786 -0.837
H -0.460 -3.265 -2.254
H 1.265 -3.026 -2.491
H 1.138 -1.049 -0.916
H 0.823 0.318 -2.725
H 0.523 -1.130 -3.673
H -1.887 -0.932 -3.314
H -1.412 0.749 -3.544
H -1.185 1.049 -1.106
H -2.723 0.203 -1.278
H -1.705 -1.933 -0.879
H 0.267 4.234 4.713

Rotational constants (GHz): 0.688, 0.206, 0.176

### c1ccc(/N=N/[C@@H]2Cc3ccccc3CN2)cc1, C15H15N3

33
c1ccc(/N=N/[C@@H]2Cc3ccccc3CN2)cc1
C 0.354 5.128 0.106
C 0.362 4.003 0.931
C 0.277 2.732 0.385
C 0.185 2.591 -1.000
N 0.083 1.329 -1.669
N 0.215 0.341 -0.926
C 0.100 -0.931 -1.667
C -1.113 -1.683 -1.149
C -0.880 -2.291 0.209
C -1.964 -2.698 0.989
C -1.773 -3.284 2.231
C -0.480 -3.469 2.714
C 0.601 -3.064 1.946
C 0.413 -2.476 0.694
C 1.611 -2.004 -0.084
N 1.278 -1.744 -1.482
C 0.170 3.708 -1.827
C 0.258 4.981 -1.272
H 0.417 6.115 0.541
H 0.431 4.122 2.003
H 0.276 1.849 1.007
H -0.010 -0.704 -2.728
H -1.974 -1.013 -1.117
H -1.338 -2.471 -1.869
H -2.968 -2.549 0.612
H -2.624 -3.593 2.821
H -0.318 -3.926 3.680
H 1.609 -3.204 2.317
H 2.382 -2.775 -0.061
H 2.015 -1.118 0.419
H 2.067 -1.314 -1.948
H 0.089 3.561 -2.894
H 0.249 5.851 -1.912

Rotational constants (GHz): 0.891, 0.211, 0.194

### c1ccc(/N=N/[C@@H]2NCC[C@@H]3CC[C@@H]3S2)cc1, C13H17N3S

34
c1ccc(/N=N/[C@@H]2NCC[C@@H]3CC[C@@H]3S2)cc1
C -4.079 -2.960 3.319
C -2.692 -3.071 3.412
C -1.872 -2.371 2.541
C -2.452 -1.551 1.572
N -1.705 -0.782 0.626
N -0.482 -1.007 0.636
C 0.232 -0.187 -0.341
N 0.942 -1.078 -1.202
C 1.510 -0.495 -2.409
C 2.501 0.665 -2.252
C 1.844 2.003 -1.962
C 2.838 3.188 -1.860
C 2.736 3.125 -0.321
C 1.451 2.287 -0.482
S 1.270 0.932 0.691
C -3.833 -1.430 1.480
C -4.649 -2.139 2.354
H -4.710 -3.510 4.003
H -2.252 -3.706 4.168
H -0.796 -2.442 2.600
H -0.462 0.423 -0.924
H 1.649 -1.567 -0.668
H 0.680 -0.164 -3.039
H 1.998 -1.312 -2.941
H 3.045 0.764 -3.196
H 3.240 0.424 -1.484
H 1.022 2.153 -2.664
H 3.822 3.020 -2.295
H 2.424 4.110 -2.264
H 2.648 4.061 0.224
H 3.538 2.531 0.115
H 0.563 2.916 -0.444
H -4.247 -0.780 0.722
H -5.724 -2.049 2.283

Rotational constants (GHz): 1.250, 0.174, 0.167